Reaction enthalpies from bond strengths (computed, isolated molecules, 298.15 K, bond dissociation enthalpies in kcal/mol, ±0.6 kcal/mol)

NC(=O)c1ccc(C(=O)O)cn1 + Cl -> NC(=O)c1ccc(Cl)cn1 + O=CO; broken C-C in NC(=O)c1ccc(C(=O)O)cn1 106.5, Cl-H in Cl 103.0; formed C-Cl in NC(=O)c1ccc(Cl)cn1 96.8, C-H in O=CO 98.4; ΔH 209.5 - 195.2 = 14.3 kcal/mol